Calculated isomers (gas phase, 298.15 K, ±0.011 eV)

C9H11NS

isomer	enthalpy above the lowest of these (eV)
N/C=C(\c1cccs1)C1CC1	0.019
N/C=C(/c1cccs1)C1CC1	0.000

C14H16N2

isomer	enthalpy above the lowest of these (eV)
CN(C)/C=C(\c1ccc(C#N)cc1)C1CC1	0.005
CN(C)/C=C(/c1ccc(C#N)cc1)C1CC1	0.000

C8H12N2O2

isomer	enthalpy above the lowest of these (eV)
C=C[C@H]1C(=O)NC(=O)[C@H]1N(C)C	0.086
C=C[C@H]1C(=O)NC(=O)[C@@H]1N(C)C	0.000

C8H10N6S2

isomer	enthalpy above the lowest of these (eV)
C[C@H]([C@H]1CSc2snnc2C1)n1cnnn1	0.030
C[C@H]([C@@H]1CSc2snnc2C1)n1cnnn1	0.000

C3H3N3O2

isomer	enthalpy above the lowest of these (eV)
O/N=C\c1cnon1	0.024
O/N=C/c1cnon1	0.000

C14H17NOS

isomer	enthalpy above the lowest of these (eV)
c1cc2c(c(O[C@H]3C[C@@H]4SCC[C@@H]34)c1)NCC2	0.893
c1cc2c(c(O[C@H]3C[C@@H]4SCC[C@H]34)c1)NCC2	0.018
c1cc2c(c(O[C@H]3C[C@H]4SCC[C@H]43)c1)NCC2	0.000

C11H17F3O2

isomer	enthalpy above the lowest of these (eV)
OCC[C@H]1CC[C@@]2(OC(F)(F)F)CC[C@@H]2C1	0.426
OCC[C@H]1CC[C@]2(OC(F)(F)F)CC[C@H]2C1	0.320
OCC[C@H]1CC[C@@]2(OC(F)(F)F)CC[C@H]2C1	0.059
OCC[C@H]1CC[C@]2(OC(F)(F)F)CC[C@@H]2C1	0.000

C16H27NO6

isomer	enthalpy above the lowest of these (eV)
COC(=O)N[C@H]1[C@H](OC)COCC[C@H]1OC[C@H]1CCO[C@H]2C[C@@H]12	0.009
COC(=O)N[C@H]1[C@@H](OC)COCC[C@@H]1OC[C@H]1CCO[C@@H]2C[C@H]12	0.000